Isomers of C9H12OS (calculated, isolated molecules, 298.15 K, ±2 kJ/mol)

isomer	ΔH relative to the lowest isomer listed (kJ/mol)
CS\C=C/C=C/C=C/[C@H]1CO1	244.1
C=C/C=C(\SC)C(=O)C(=C)C	140.8
C[C@H](c1ccccc1)[S@@](C)=O	37.9
COCCc1cccc(S)c1	36.1
CCCOc1cccc(S)c1	14.3
OCCSCc1ccccc1	0.0